**Proton affinities (calculated, gas phase, 298.15 K, ±0.5 kcal/mol)**

N#Cc1ccnc(C(N)=O)n1:

| ion formed | atom | proton affinity (kcal/mol) |
| --- | --- | --- |
| N#Cc1ccnc(C(N)=[OH+])n1 | O | 211.3 |
| N#Cc1cc[nH+]c(C(N)=O)n1 | N | 209.6 |
| N#Cc1ccnc(C(N)=O)[nH+]1 | N | 207.3 |
| [NH+]#Cc1ccnc(C(N)=O)n1 | N | 182.2 |

N#Cc1ccnc(Cc2ccccc2)n1:

| ion formed | atom | proton affinity (kcal/mol) |
| --- | --- | --- |
| N#Cc1cc[nH+]c(Cc2ccccc2)n1 | N | 213.5 |
| N#Cc1ccnc(Cc2ccccc2)[nH+]1 | N | 212.0 |
| [NH+]#Cc1ccnc(Cc2ccccc2)n1 | N | 186.1 |

N#Cc1ccnc(Cl)n1:

| ion formed | atom | proton affinity (kcal/mol) |
| --- | --- | --- |
| N#Cc1cc[nH+]c(Cl)n1 | N | 197.3 |
| N#Cc1ccnc(Cl)[nH+]1 | N | 195.4 |
| [NH+]#Cc1ccnc(Cl)n1 | N | 179.9 |

N#Cc1nccc(-c2ccccc2)n1:

| ion formed | atom | proton affinity (kcal/mol) |
| --- | --- | --- |
| N#Cc1nc(-c2ccccc2)cc[nH+]1 | N | 210.0 |
| N#Cc1nccc(-c2ccccc2)[nH+]1 | N | 208.4 |
| [NH+]#Cc1nccc(-c2ccccc2)n1 | N | 192.3 |

N#Cc1nccc(C(F)(F)F)n1:

| ion formed | atom | proton affinity (kcal/mol) |
| --- | --- | --- |
| N#Cc1nc(C(F)(F)F)cc[nH+]1 | N | 191.2 |
| N#Cc1nccc(C(F)(F)F)[nH+]1 | N | 189.9 |
| [NH+]#Cc1nccc(C(F)(F)F)n1 | N | 182.8 |

N#Cc1nccc(CN)n1:

| ion formed | atom | proton affinity (kcal/mol) |
| --- | --- | --- |
| N#Cc1nccc(CN)[nH+]1 | N | 212.5 |
| N#Cc1nc(CN)cc[nH+]1 | N | 207.2 |
| [NH+]#Cc1nccc(CN)n1 | N | 191.9 |

N#Cc1nccc(N)n1:

| ion formed | atom | proton affinity (kcal/mol) |
| --- | --- | --- |
| N#Cc1nc(N)cc[nH+]1 | N | 214.1 |
| N#Cc1nccc(N)[nH+]1 | N | 205.3 |
| [NH+]#Cc1nccc(N)n1 | N | 193.7 |
| N#Cc1nccc([NH3+])n1 | N | 187.0 |

N#Cc1nccc([N+](=O)[O-])n1:

| ion formed | atom | proton affinity (kcal/mol) |
| --- | --- | --- |
| N#Cc1nc([N+](=O)[O-])cc[nH+]1 | N | 186.8 |
| N#Cc1nccc([N+](=O)[O-])[nH+]1 | N | 186.7 |
| [NH+]#Cc1nccc([N+](=O)[O-])n1 | N | 179.8 |

NC(=O)c1ccnc(-c2ccccc2)n1:

| ion formed | atom | proton affinity (kcal/mol) |
| --- | --- | --- |
| NC(=O)c1ccnc(-c2ccccc2)[nH+]1 | N | 219.1 |
| NC(=O)c1cc[nH+]c(-c2ccccc2)n1 | N | 217.5 |
| NC(=[OH+])c1ccnc(-c2ccccc2)n1 | O | 210.2 |

NC(=O)c1ccnc(Br)n1:

| ion formed | atom | proton affinity (kcal/mol) |
| --- | --- | --- |
| NC(=O)c1ccnc(Br)[nH+]1 | N | 207.3 |
| NC(=O)c1cc[nH+]c(Br)n1 | N | 206.7 |
| NC(=[OH+])c1ccnc(Br)n1 | O | 203.0 |

NC(=O)c1ccnc(Cc2ccccc2)n1:

| ion formed | atom | proton affinity (kcal/mol) |
| --- | --- | --- |
| NC(=O)c1cc[nH+]c(Cc2ccccc2)n1 | N | 221.4 |
| NC(=O)c1ccnc(Cc2ccccc2)[nH+]1 | N | 221.1 |
| NC(=[OH+])c1ccnc(Cc2ccccc2)n1 | O | 211.0 |

NC(=O)c1ccnc([N+](=O)[O-])n1:

| ion formed | atom | proton affinity (kcal/mol) |
| --- | --- | --- |
| NC(=O)c1cc[nH+]c([N+](=O)[O-])n1 | N | 198.9 |
| NC(=O)c1ccnc([N+](=O)[O-])[nH+]1 | N | 198.0 |
| NC(=[OH+])c1ccnc([N+](=O)[O-])n1 | O | 196.3 |